**Bond dissociation enthalpy by substituent (calculated, isolated molecules, 298.15 K, from a machine-learned potential, ±0.5 kcal/mol)**

{"substituent": "bromo", "molecule": "CC(CBr)CS(C)(=O)=O", "product": "C[CH]CBr + [CH2]S(C)(=O)=O", "bond_dissociation_enthalpy_kcal_per_mol": 88.2}
{"substituent": "tert-butyl", "molecule": "CC(CC(C)(C)C)CS(C)(=O)=O", "product": "C[CH]CC(C)(C)C + [CH2]S(C)(=O)=O", "bond_dissociation_enthalpy_kcal_per_mol": 89.2}
{"substituent": "trifluoromethyl", "molecule": "CC(CC(F)(F)F)CS(C)(=O)=O", "product": "C[CH]CC(F)(F)F + [CH2]S(C)(=O)=O", "bond_dissociation_enthalpy_kcal_per_mol": 89.7}
{"substituent": "methyl", "molecule": "CCC(C)CS(C)(=O)=O", "product": "C[CH]CC + [CH2]S(C)(=O)=O", "bond_dissociation_enthalpy_kcal_per_mol": 90.4}
{"substituent": "nitro", "molecule": "CC(C[N+](=O)[O-])CS(C)(=O)=O", "product": "C[CH]C[N+](=O)[O-] + [CH2]S(C)(=O)=O", "bond_dissociation_enthalpy_kcal_per_mol": 91.0}
{"substituent": "cyclopropyl", "molecule": "CC(CC1CC1)CS(C)(=O)=O", "product": "C[CH]CC1CC1 + [CH2]S(C)(=O)=O", "bond_dissociation_enthalpy_kcal_per_mol": 91.3}
{"substituent": "aminomethyl", "molecule": "CC(CCN)CS(C)(=O)=O", "product": "C[CH]CCN + [CH2]S(C)(=O)=O", "bond_dissociation_enthalpy_kcal_per_mol": 91.5}
{"substituent": "benzyl", "molecule": "CC(CCc1ccccc1)CS(C)(=O)=O", "product": "C[CH]CCc1ccccc1 + [CH2]S(C)(=O)=O", "bond_dissociation_enthalpy_kcal_per_mol": 91.8}
{"substituent": "acetoxy", "molecule": "CC(=O)OCC(C)CS(C)(=O)=O", "product": "C[CH]COC(C)=O + [CH2]S(C)(=O)=O", "bond_dissociation_enthalpy_kcal_per_mol": 92.2}
{"substituent": "dimethylamino", "molecule": "CC(CN(C)C)CS(C)(=O)=O", "product": "C[CH]CN(C)C + [CH2]S(C)(=O)=O", "bond_dissociation_enthalpy_kcal_per_mol": 92.5}
{"substituent": "methoxy", "molecule": "COCC(C)CS(C)(=O)=O", "product": "C[CH]COC + [CH2]S(C)(=O)=O", "bond_dissociation_enthalpy_kcal_per_mol": 92.8}
{"substituent": "acetamido", "molecule": "CC(=O)NCC(C)CS(C)(=O)=O", "product": "C[CH]CNC(C)=O + [CH2]S(C)(=O)=O", "bond_dissociation_enthalpy_kcal_per_mol": 94.8}

{"substituent": "dihydroxyboryl", "molecule": "CCc1ccc(B(O)O)cc1", "product": "CCc1c[c]c(B(O)O)cc1 + [H]", "bond_dissociation_enthalpy_kcal_per_mol": 110.0}
{"substituent": "isopropyl", "molecule": "CCc1ccc(C(C)C)cc1", "product": "CCc1c[c]c(C(C)C)cc1 + [H]", "bond_dissociation_enthalpy_kcal_per_mol": 111.8}
{"substituent": "methyl", "molecule": "CCc1ccc(C)cc1", "product": "CCc1c[c]c(C)cc1 + [H]", "bond_dissociation_enthalpy_kcal_per_mol": 112.3}
{"substituent": "phenyl", "molecule": "CCc1ccc(-c2ccccc2)cc1", "product": "CCc1c[c]c(-c2ccccc2)cc1 + [H]", "bond_dissociation_enthalpy_kcal_per_mol": 112.3}
{"substituent": "acetamido", "molecule": "CCc1ccc(NC(C)=O)cc1", "product": "CCc1c[c]c(NC(C)=O)cc1 + [H]", "bond_dissociation_enthalpy_kcal_per_mol": 112.7}
{"substituent": "amino", "molecule": "CCc1ccc(N)cc1", "product": "CCc1c[c]c(N)cc1 + [H]", "bond_dissociation_enthalpy_kcal_per_mol": 113.0}
{"substituent": "methoxycarbonyl", "molecule": "CCc1ccc(C(=O)OC)cc1", "product": "CCc1c[c]c(C(=O)OC)cc1 + [H]", "bond_dissociation_enthalpy_kcal_per_mol": 113.5}
{"substituent": "ethynyl", "molecule": "C#Cc1ccc(CC)cc1", "product": "C#Cc1[c]cc(CC)cc1 + [H]", "bond_dissociation_enthalpy_kcal_per_mol": 113.8}
{"substituent": "trifluoromethyl", "molecule": "CCc1ccc(C(F)(F)F)cc1", "product": "CCc1c[c]c(C(F)(F)F)cc1 + [H]", "bond_dissociation_enthalpy_kcal_per_mol": 113.9}
{"substituent": "methylsulfonyl", "molecule": "CCc1ccc(S(C)(=O)=O)cc1", "product": "CCc1c[c]c(S(C)(=O)=O)cc1 + [H]", "bond_dissociation_enthalpy_kcal_per_mol": 114.3}
{"substituent": "cyano", "molecule": "CCc1ccc(C#N)cc1", "product": "CCc1c[c]c(C#N)cc1 + [H]", "bond_dissociation_enthalpy_kcal_per_mol": 114.3}

{"substituent": "carbamoyl", "molecule": "NC(=O)c1cccc(C(=O)OCCO)c1", "product": "NC(=O)c1[c]c(C(=O)OCCO)ccc1 + [H]", "bond_dissociation_enthalpy_kcal_per_mol": 112.0}
{"substituent": "dimethylamino", "molecule": "CN(C)c1cccc(C(=O)OCCO)c1", "product": "CN(C)c1[c]c(C(=O)OCCO)ccc1 + [H]", "bond_dissociation_enthalpy_kcal_per_mol": 112.5}
{"substituent": "isopropyl", "molecule": "CC(C)c1cccc(C(=O)OCCO)c1", "product": "CC(C)c1[c]c(C(=O)OCCO)ccc1 + [H]", "bond_dissociation_enthalpy_kcal_per_mol": 112.9}
{"substituent": "acetyl", "molecule": "CC(=O)c1cccc(C(=O)OCCO)c1", "product": "CC(=O)c1[c]c(C(=O)OCCO)ccc1 + [H]", "bond_dissociation_enthalpy_kcal_per_mol": 113.3}
{"substituent": "H", "molecule": "O=C(OCCO)c1ccccc1", "product": "O=C(OCCO)c1[c]cccc1 + [H]", "bond_dissociation_enthalpy_kcal_per_mol": 113.6}
{"substituent": "mercapto", "molecule": "O=C(OCCO)c1cccc(S)c1", "product": "O=C(OCCO)c1[c]c(S)ccc1 + [H]", "bond_dissociation_enthalpy_kcal_per_mol": 113.6}
{"substituent": "cyclopropyl", "molecule": "O=C(OCCO)c1cccc(C2CC2)c1", "product": "O=C(OCCO)c1[c]c(C2CC2)ccc1 + [H]", "bond_dissociation_enthalpy_kcal_per_mol": 114.2}
{"substituent": "amino", "molecule": "Nc1cccc(C(=O)OCCO)c1", "product": "Nc1[c]c(C(=O)OCCO)ccc1 + [H]", "bond_dissociation_enthalpy_kcal_per_mol": 114.5}
{"substituent": "hydroxy", "molecule": "O=C(OCCO)c1cccc(O)c1", "product": "O=C(OCCO)c1[c]c(O)ccc1 + [H]", "bond_dissociation_enthalpy_kcal_per_mol": 114.7}
{"substituent": "trifluoromethyl", "molecule": "O=C(OCCO)c1cccc(C(F)(F)F)c1", "product": "O=C(OCCO)c1[c]c(C(F)(F)F)ccc1 + [H]", "bond_dissociation_enthalpy_kcal_per_mol": 114.9}
{"substituent": "methoxycarbonyl", "molecule": "COC(=O)c1cccc(C(=O)OCCO)c1", "product": "COC(=O)c1[c]c(C(=O)OCCO)ccc1 + [H]", "bond_dissociation_enthalpy_kcal_per_mol": 115.0}
{"substituent": "nitro", "molecule": "O=C(OCCO)c1cccc([N+](=O)[O-])c1", "product": "O=C(OCCO)c1[c]c([N+](=O)[O-])ccc1 + [H]", "bond_dissociation_enthalpy_kcal_per_mol": 116.1}